## Bonds broken and formed, calculated (gas phase, 298.15 K, bond dissociation enthalpies in kcal/mol, ±0.6 kcal/mol)

CC(=O)NCNC(=O)CC(C)C + CCl (chloromethane) -> CNCNC(C)=O + CC(C)CC(=O)Cl: ΔH 16.6 kcal/mol
  broken: N-C in CC(=O)NCNC(=O)CC(C)C 99.8, C-Cl in CCl (chloromethane) 83.6
  formed: N-C in CNCNC(C)=O 82.1, C-Cl in CC(C)CC(=O)Cl 84.7